Calculated bonds broken and formed (isolated molecules, 298.15 K, bond dissociation enthalpies in kJ/mol, from a machine-learned potential, ±3 kJ/mol)

CC(=O)Nc1ccc2c(Br)c[nH]c2c1 + CCl -> CBr + CC(=O)Nc1ccc2c(Cl)c[nH]c2c1; broken Br-C in CC(=O)Nc1ccc2c(Br)c[nH]c2c1 368, C-Cl in CCl 350; formed Br-C in CBr 294, C-Cl in CC(=O)Nc1ccc2c(Cl)c[nH]c2c1 427; ΔH 718 - 721 = -3 kJ/mol